Computed enthalpies of isomers of C9H13O2P (gas phase, 298.15 K, machine-learned potential, ±0.01 eV)

isomer	relative enthalpy (eV)
CC#C/C=C\C(=O)OCP(C)C	0.081
CC#C/C=C/C(=O)OCP(C)C	0.000